# Computed geometry and vibrations (gas phase, Å, at the energy minimum)

## CS[C@@H]1N[C@@H](Cl)C[C@@H]1B(O)O, C5H11BClNO2S

22
C5H11BClNO2S
O -1.89 1.95 -0.45
C 0.72 -0.18 1.34
C 1.81 -1.00 0.68
Cl 3.42 -0.09 0.83
C 0.68 0.10 -1.07
H -2.46 -1.84 -1.71
H -2.14 -0.82 -0.29
O -1.20 2.03 1.78
H 2.03 -1.96 1.13
H -1.03 -2.17 -0.70
C 0.38 0.84 0.25
H 1.15 1.62 0.32
H -2.01 2.53 1.85
S -0.71 -0.32 -2.18
C -1.68 -1.39 -1.10
H -1.70 1.53 -1.30
H 1.04 0.28 2.27
B -0.98 1.62 0.49
H 2.02 -1.49 -1.32
H -0.12 -0.85 1.55
N 1.37 -1.11 -0.65
H 1.30 0.73 -1.72

Harmonic vibrations (cm^-1): 43, 70, 98, 128, 159, 160, 176, 227, 280, 308, 371, 379, 413, 493, 556, 570, 601, 617, 664, 724, 746, 756, 825, 854, 949, 968, 976, 988, 1000, 1008, 1039, 1104, 1117, 1149, 1177, 1233, 1266, 1278, 1296, 1311, 1339, 1350, 1370, 1412, 1428, 1456, 1477, 1486, 1496, 3012, 3041, 3047, 3058, 3139, 3148, 3154, 3158, 3598, 3654, 3850
Zero-point energy: 109.7 kcal/mol
Entropy at 298.15 K (vibrations below 60 cm^-1 counted as 60): 455.0 J/(mol K)
Rotational constants (GHz): 1.080, 0.626, 0.459

## CS[C@@H]1N[C@@H](Cl)C[C@H]1B(O)O, C5H11BClNO2S

22
C5H11BClNO2S
Cl -0.30 -2.20 2.22
H -1.33 -1.27 -1.19
O -1.80 0.74 2.34
B -1.34 1.26 1.17
H -1.59 -0.20 2.44
H -2.11 -1.25 0.38
H 1.07 0.41 1.43
C -0.64 0.39 0.04
N 1.11 -1.22 0.08
C -0.06 -1.94 0.37
H 1.80 -0.28 -2.30
H -1.11 2.95 0.23
H -0.71 0.91 -0.91
C 0.87 0.19 0.37
H 1.96 -1.59 0.46
C -1.18 -1.05 -0.14
H -0.04 -2.96 -0.00
H 2.47 1.29 -2.80
H 0.72 1.13 -2.54
C 1.70 0.80 -2.20
S 2.01 1.28 -0.49
O -1.48 2.61 1.04

Harmonic vibrations (cm^-1): 26, 58, 82, 105, 125, 144, 175, 220, 265, 332, 350, 360, 430, 520, 531, 542, 582, 646, 657, 731, 735, 784, 813, 865, 936, 970, 978, 998, 1001, 1018, 1040, 1078, 1093, 1143, 1177, 1214, 1261, 1272, 1304, 1321, 1333, 1354, 1379, 1384, 1448, 1460, 1474, 1494, 1504, 3005, 3050, 3061, 3074, 3132, 3138, 3155, 3160, 3575, 3797, 3894
Zero-point energy: 109.7 kcal/mol
Entropy at 298.15 K (vibrations below 60 cm^-1 counted as 60): 462.7 J/(mol K)
Rotational constants (GHz): 0.981, 0.686, 0.479